Calculated positions (Å), relaxed molecules. Atoms in no particular order

atom x y z
C1 -0.419 -0.440 0.084
H2 -1.021 -0.715 0.936
H3 1.969 2.777 0.117
H4 -1.713 -2.533 -2.966
C5 -1.326 -2.367 -0.883
H6 1.224 3.328 2.910
H7 0.949 0.784 -0.902
N8 1.558 3.584 1.995
C9 1.404 2.601 1.024
C10 0.395 0.616 0.015
O11 -0.530 -1.276 -1.015
H12 -1.969 -4.027 -2.030
H13 0.012 1.378 2.016
O14 -1.926 -2.641 0.121
H15 -0.324 -3.455 -2.410
H16 2.474 3.996 2.036
C17 0.578 1.546 1.106
C18 -1.338 -3.155 -2.156

SMILES: CC(=O)O/C=C/C=C/N


atom x y z
H1 -1.965 -2.278 -2.148
H2 0.927 2.600 1.433
C3 1.464 0.518 1.006
C4 1.041 1.926 0.584
O5 1.264 -1.528 -0.282
S6 0.669 0.098 2.597
H7 -1.767 0.670 -3.103
C8 -2.154 -0.077 -2.424
C9 1.388 -1.529 2.816
H10 -3.230 -0.106 -2.346
H11 0.419 0.577 -1.897
C12 -0.084 0.395 -0.940
H13 -0.509 -1.496 -2.904
C14 -1.348 -0.377 -1.191
H15 -0.490 2.546 -0.860
H16 2.533 0.377 1.155
H17 -1.899 -0.618 -0.290
H18 1.808 2.344 -0.070
H19 2.462 -1.428 2.960
H20 1.166 -2.148 1.951
C21 0.922 -0.385 -0.100
C22 -0.271 1.717 -0.190
O23 -0.777 -0.105 2.326
C24 -1.400 -1.374 -2.307
H25 -1.096 1.611 0.512
H26 0.925 -1.931 3.714

SMILES: C[S@](=O)[C@@H]1CC[C@H](C2CC2)C1=O